**Conformers, calculated (isolated molecules, atoms numbered as in the SMILES, hydrogens last, from a machine-learned potential, ±0.4 kJ/mol)**

CCO[C@@H]1c2c[nH]cc2[C@H](O)[C@@H]1N:

conformer: shape, energy above the lowest (kJ/mol)
1: C1-C2-O3-C4 180°; C2-O3-C4-C5 -76°; C9-C10-O11-H24 -56°; C10-C12-N13-H26 60°; hydrogen bond O11-H···O3 2.24 Å, 0.0
2: C1-C2-O3-C4 -178°; C2-O3-C4-C5 -70°; C9-C10-O11-H24 -153°; C10-C12-N13-H26 -101°; hydrogen bond O11-H···N13 2.12 Å; hydrogen bond N13-H···O3 2.11 Å, 3.2
3: C1-C2-O3-C4 174°; C2-O3-C4-C5 38°; C9-C10-O11-H24 -143°; C10-C12-N13-H26 -121°; hydrogen bond O11-H···N13 2.02 Å; hydrogen bond N13-H···O3 2.14 Å, 3.6
4: C1-C2-O3-C4 -178°; C2-O3-C4-C5 -75°; C9-C10-O11-H24 -90°; C10-C12-N13-H26 170°; hydrogen bond O11-H···N13 2.02 Å, 4.6
5: C1-C2-O3-C4 179°; C2-O3-C4-C5 -171°; C9-C10-O11-H24 -87°; C10-C12-N13-H26 159°; hydrogen bond O11-H···N13 2.02 Å, 4.9

CCO[C@@H]1c2c[nH]cc2[C@H](O)[C@H]1N:

1: C1-C2-O3-C4 -179°; C2-O3-C4-C5 -71°; C9-C10-O11-H24 -61°; C10-C12-N13-H26 178°; hydrogen bond O11-H···O3 2.22 Å, 0.0
2: C1-C2-O3-C4 -177°; C2-O3-C4-C5 -75°; C9-C10-O11-H24 -47°; C10-C12-N13-H26 -175°, 2.5
3: C1-C2-O3-C4 180°; C2-O3-C4-C5 -168°; C9-C10-O11-H24 -54°; C10-C12-N13-H26 179°, 5.0
4: C1-C2-O3-C4 174°; C2-O3-C4-C5 -172°; C9-C10-O11-H24 -46°; C10-C12-N13-H26 -57°, 6.7
5: C1-C2-O3-C4 69°; C2-O3-C4-C5 -101°; C9-C10-O11-H24 -46°; C10-C12-N13-H26 -174°, 7.3

CCO[C@@H]1c2ccccc2NCC[C@@H]1NC(=O)n1cccn1:

1: C1-C2-O3-C4 -175°; C2-O3-C4-C5 -64°; C13-C14-N15-C16 83°; C14-N15-C16-O17 6°; N15-C16-N18-C19 -179°, 0.0
2: C1-C2-O3-C4 -177°; C2-O3-C4-C5 -66°; C13-C14-N15-C16 152°; C14-N15-C16-O17 -8°; N15-C16-N18-C19 177°, 1.6
3: C1-C2-O3-C4 -175°; C2-O3-C4-C5 -157°; C13-C14-N15-C16 134°; C14-N15-C16-O17 -16°; N15-C16-N18-C19 177°, 1.8
4: C1-C2-O3-C4 99°; C2-O3-C4-C5 -64°; C13-C14-N15-C16 90°; C14-N15-C16-O17 5°; N15-C16-N18-C19 -178°, 5.7
5: C1-C2-O3-C4 99°; C2-O3-C4-C5 -66°; C13-C14-N15-C16 158°; C14-N15-C16-O17 -5°; N15-C16-N18-C19 179°, 11.6